Bond dissociation enthalpy by substituent (computed, gas phase, 298.15 K, machine-learned potential, ±0.5 kcal/mol):

substituent: molecule, product, bond dissociation enthalpy (kcal/mol)
cyanomethyl: CC(CBr)OC(=O)CCC#N, C[C](CBr)OC(=O)CCC#N + [H], 95.4
trifluoromethyl: CC(CBr)OC(=O)CC(F)(F)F, C[C](CBr)OC(=O)CC(F)(F)F + [H], 95.7
carboxy: CC(CBr)OC(=O)CC(=O)O, C[C](CBr)OC(=O)CC(=O)O + [H], 96.5
H: CC(=O)OC(C)CBr, C[C](CBr)OC(C)=O + [H], 95.0
4-nitrophenyl: CC(CBr)OC(=O)Cc1ccc([N+](=O)[O-])cc1, C[C](CBr)OC(=O)Cc1ccc([N+](=O)[O-])cc1 + [H], 95.4
4-chlorophenyl: CC(CBr)OC(=O)Cc1ccc(Cl)cc1, C[C](CBr)OC(=O)Cc1ccc(Cl)cc1 + [H], 95.2